**Electron affinities of radicals (calculated, isolated molecules, 298.15 K, ±0.6 kcal/mol)**

| radical | anion | electron affinity (kcal/mol) |
| --- | --- | --- |
| CN(C)c1cc(C[O])nc(NN)c1 | CN(C)c1cc(C[O-])nc(NN)c1 | 49.0 |
| CN(C)c1cc(CO)nc([N]N)c1 | CN(C)c1cc(CO)nc([N-]N)c1 | 35.6 |
| CN(C)c1cc(CO)nc(N[NH])c1 | CN(C)c1cc(CO)nc(N[NH-])c1 | 21.5 |